# Computed enthalpies of homolysis (gas phase, 298.15 K, some bonds left out, machine-learned potential, ±0.6 kcal/mol)

## c1ccc(C2CCCCO2)cc1

bond	radicals formed	enthalpy of homolysis (kcal/mol)
C-H	c1ccc([C]2CCCCO2)cc1 + hydrogen atom, [H]	85.2
C-H	[CH]1CCCC(c2ccccc2)O1 + hydrogen atom, [H]	96.2
C-H	[CH]1CCOC(c2ccccc2)C1 + hydrogen atom, [H]	99.0
C-C	phenyl radical, [c]1ccccc1 + [CH]1CCCCO1	100.3
C-H	[CH]1CCC(c2ccccc2)OC1 + hydrogen atom, [H]	100.3
C-H	[CH]1CCCOC1c1ccccc1 + hydrogen atom, [H]	100.9
C-H	[c]1cccc(C2CCCCO2)c1 + hydrogen atom, [H]	112.3
C-H	[c]1ccc(C2CCCCO2)cc1 + hydrogen atom, [H]	112.8
C-H	[c]1ccccc1C1CCCCO1 + hydrogen atom, [H]	113.5

## c1ccc(CC2CCCCO2)cc1

bond	radicals formed	enthalpy of homolysis (kcal/mol)
C-C	benzyl radical, [CH2]c1ccccc1 + [CH]1CCCCO1	76.6
C-H	[CH](c1ccccc1)C1CCCCO1 + hydrogen atom, [H]	90.8
C-H	c1ccc(C[C]2CCCCO2)cc1 + hydrogen atom, [H]	95.1
C-H	[CH]1CCCC(Cc2ccccc2)O1 + hydrogen atom, [H]	96.1
C-H	[CH]1CCOC(Cc2ccccc2)C1 + hydrogen atom, [H]	99.3
C-H	[CH]1CCC(Cc2ccccc2)OC1 + hydrogen atom, [H]	100.3
C-H	[CH]1CCCOC1Cc1ccccc1 + hydrogen atom, [H]	100.6
C-C	phenyl radical, [c]1ccccc1 + [CH2]C1CCCCO1	104.1
C-H	[c]1ccccc1CC1CCCCO1 + hydrogen atom, [H]	112.5
C-H	[c]1cccc(CC2CCCCO2)c1 + hydrogen atom, [H]	112.5
C-H	[c]1ccc(CC2CCCCO2)cc1 + hydrogen atom, [H]	112.9

## BrC1CC(Cc2ccccc2)CO1

bond	radicals formed	enthalpy of homolysis (kcal/mol)
C-Br	bromine atom, [Br] + [CH]1CC(Cc2ccccc2)CO1	69.4
C-C	BrC1C[CH]CO1 + benzyl radical, [CH2]c1ccccc1	76.2
C-H	BrC1CC([CH]c2ccccc2)CO1 + hydrogen atom, [H]	89.1
C-H	BrC1CC(Cc2ccccc2)[CH]O1 + hydrogen atom, [H]	96.0
C-H	Br[C]1CC(Cc2ccccc2)CO1 + hydrogen atom, [H]	96.4
C-H	BrC1C[C](Cc2ccccc2)CO1 + hydrogen atom, [H]	96.9
C-C	[CH2]C1COC(Br)C1 + phenyl radical, [c]1ccccc1	103.0
C-H	BrC1CC(Cc2[c]cccc2)CO1 + hydrogen atom, [H]	112.4
C-H	BrC1CC(Cc2c[c]ccc2)CO1 + hydrogen atom, [H]	112.6
C-H	BrC1CC(Cc2cc[c]cc2)CO1 + hydrogen atom, [H]	113.0